Proton affinities, calculated (isolated molecules, 298.15 K, from a machine-learned potential, ±0.4 kcal/mol)

S=Cc1ccco1

| ion formed | atom | proton affinity (kcal/mol) |
| --- | --- | --- |
| [SH+]=Cc1ccco1 | S | 208.9 |

S=Cc1ccncc1

| ion formed | atom | proton affinity (kcal/mol) |
| --- | --- | --- |
| S=Cc1cc[nH+]cc1 | N | 219.5 |
| [SH+]=Cc1ccncc1 | S | 194.5 |